# Geometry of CN1CCC[C@H]([N+](=O)[O-])[C@]1(C)/C=N\O, C8H15N3O3, computed (gas phase, Å, at the energy minimum)

29
CN1CCC[C@H]([N+](=O)[O-])[C@]1(C)/C=N\O
O -2.1602 -1.6710 1.5653
H 2.0156 -1.2658 1.0170
C -0.1251 1.0864 -1.6860
N 1.4048 -0.8426 -2.0479
C -1.2632 1.2624 0.5292
C 0.6800 0.8647 1.9415
H -0.9579 0.5574 -2.1485
H -2.1503 0.7381 0.1695
N -2.0787 -1.9623 0.2177
H -1.0678 -1.7732 -1.4754
C 0.8087 0.0849 -1.0308
H -1.4953 -0.9669 1.7450
H 1.2853 -2.5187 0.0246
O 2.5739 -1.1619 -1.8876
C -1.0779 -1.4923 -0.4299
H -1.3737 2.7243 -1.0431
H 1.6784 0.5800 -0.6047
H 1.4436 1.4106 1.3774
C -0.6348 2.0467 -0.6158
C 0.1111 -0.7116 0.1060
H 0.2017 1.5667 2.6211
C 1.0694 -1.7239 0.7353
O 0.6900 -1.2368 -2.9578
H -1.5808 1.9260 1.3323
H 0.6003 -2.1698 1.6109
H 0.4037 1.6195 -2.4758
H 0.1874 2.6632 -0.2451
H 1.1738 0.1047 2.5395
N -0.3617 0.2612 1.1160

Rotational constants (GHz): 0.938, 0.623, 0.544